Conformers of COC(=O)/C=C\c1ccco1 (computed, gas phase, atoms numbered as in the SMILES, hydrogens last, ±0.4 kJ/mol)

| conformer | shape | ΔE (kJ/mol) |
| --- | --- | --- |
| 1 | C1-O2-C3-O4 0°; O2-C3-C5-C6 -178°; C5-C6-C7-C8 -1° | 0.00 |
| 2 | C1-O2-C3-O4 1°; O2-C3-C5-C6 0°; C5-C6-C7-C8 -7° | 12.34 |
| 3 | C1-O2-C3-O4 -1°; O2-C3-C5-C6 -151°; C5-C6-C7-C8 -172° | 16.46 |
| 4 | C1-O2-C3-O4 5°; O2-C3-C5-C6 59°; C5-C6-C7-C8 -171° | 16.50 |